Geometry of CC(=O)O[C@@H](CC(C)C)c1ccc(F)cc1, C13H17FO2, computed (isolated molecules, Å, at the energy minimum)

Rotational constants (GHz): 0.519, 0.406, 0.274

33
CC(=O)O[C@@H](CC(C)C)c1ccc(F)cc1
C -1.8300 -0.6646 0.8308
C 0.4956 0.2432 0.5383
H 0.1065 0.9652 1.2536
H 3.6253 -0.9484 2.6331
C 1.0347 0.9434 -0.6967
C 2.7097 -1.4291 2.9679
H -3.8141 -1.5121 0.9994
H -0.1235 2.8193 -3.3526
C -2.8366 -1.5820 0.5466
H -1.3778 3.3748 -1.2836
H 1.5140 0.2005 -1.3387
H 0.0661 3.4878 -0.2780
C -0.3260 -1.8325 -0.6326
F -3.5189 -3.5069 -0.6091
C -0.6853 2.7990 -0.6703
C -2.5558 -2.6134 -0.3284
H -1.1382 -3.5907 -1.5942
H -1.2477 2.3974 0.1720
H 2.6935 -2.4382 2.5592
O 0.5551 -0.3704 3.1226
C 0.6160 2.2957 -2.7472
H -2.0175 0.1339 1.5356
H 0.6507 -1.9390 -1.0852
H 1.3939 3.0120 -2.4753
C 1.5123 -0.6821 2.4621
C -0.0218 1.7028 -1.4969
C -0.5747 -0.7730 0.2406
H 1.8162 1.6387 -0.3780
H -0.7919 0.9909 -1.8075
C -1.3147 -2.7637 -0.9227
H 1.0733 1.5220 -3.3639
O 1.6375 -0.4057 1.1486
H 2.6739 -1.4750 4.0502